# Bond strengths of CC(C)C(C)CC(N)=O, calculated (gas phase, 298.15 K, from a machine-learned potential, ±0.5 kcal/mol)

bond  radicals formed                             bond dissociation enthalpy (kcal/mol)
C-C   C[CH]C(C)C + [CH2]C(N)=O                    83.9
C-C   isopropyl radical (C[CH]C) + C[CH]CC(N)=O   84.9
C-C   methyl radical ([CH3]) + C[CH]C(C)CC(N)=O   87.0
C-C   [CH2]C(C)C(C)C + N[C]=O                     87.2
C-C   CC(C)[CH]CC(N)=O + methyl radical ([CH3])   88.5
C-H   CC(C)C(C)[CH]C(N)=O + hydrogen atom ([H])   94.1
C-H   C[C](C)C(C)CC(N)=O + hydrogen atom ([H])    96.2
C-H   C[C](CC(N)=O)C(C)C + hydrogen atom ([H])    96.4
C-N   CC(C)C(C)C[C]=O + amino radical ([NH2])     98.4
C-H   [CH2]C(C)C(C)CC(N)=O + hydrogen atom ([H])  101.1
C-H   [CH2]C(CC(N)=O)C(C)C + hydrogen atom ([H])  101.4
N-H   CC(C)C(C)CC([NH])=O + hydrogen atom ([H])   111.9